# Computed reaction enthalpies from bond strengths (isolated molecules, 298.15 K, bond dissociation enthalpies in kJ/mol, ±1.8 kJ/mol)

C1CCSCC1 + water (O) → OC1CCCCS1 + hydrogen ([H][H])
Broken: C-H in C1CCSCC1 390, O-H in water (O) 496
Formed: C-O in OC1CCCCS1 380, H-H in hydrogen ([H][H]) 435
ΔH = 886 - 815 = 71 kJ/mol